Calculated geometry (gas phase, Å, at the energy minimum)

11
C2H6BrNS
N -0.2987 0.7290 1.3065
C 0.0070 -0.4371 0.5994
H 1.8095 0.2426 -0.2817
H -0.7125 1.4341 0.7112
Br -1.6343 -1.4784 -0.0275
C 0.8615 -0.1739 -0.6240
H -0.8734 0.3349 -2.1327
H 0.4709 -1.1765 1.2435
H 1.0560 -1.1012 -1.1539
S 0.1870 1.0614 -1.7591
H -0.8730 0.5651 2.1181
SMILES: N[C@@H](Br)CS